## Conformers (computed, gas phase, atoms numbered as in the SMILES, hydrogens last, ±0.1 kcal/mol)

### C1C[C@@H]2COC[C@H]2CCN1

conformer,shape,ΔE (kcal/mol)
1,differs in other angles,0.00
2,differs in other angles,1.42
3,differs in other angles,5.33

### CC(=O)c1ccc([C@@H](F)COC(F)(F)F)nc1

conformer,shape,ΔE (kcal/mol)
1,C1-C2-C4-C5 179°; C6-C7-C8-F9 -11°; C7-C8-C10-O11 -56°; C8-C10-O11-C12 177°; C10-O11-C12-F13 61°,0.00
2,C1-C2-C4-C5 -180°; C6-C7-C8-F9 -4°; C7-C8-C10-O11 171°; C8-C10-O11-C12 -178°; C10-O11-C12-F13 -179°,0.16
3,C1-C2-C4-C5 -1°; C6-C7-C8-F9 -5°; C7-C8-C10-O11 172°; C8-C10-O11-C12 179°; C10-O11-C12-F13 180°,0.67
4,C1-C2-C4-C5 -180°; C6-C7-C8-F9 -1°; C7-C8-C10-O11 176°; C8-C10-O11-C12 -101°; C10-O11-C12-F13 57°,0.68
5,C1-C2-C4-C5 0°; C6-C7-C8-F9 -4°; C7-C8-C10-O11 175°; C8-C10-O11-C12 -104°; C10-O11-C12-F13 56°,1.24

### CC(=O)c1ccc2cc(C(F)(F)F)oc2c1

conformer,shape,ΔE (kcal/mol)
1,C1-C2-C4-C5 -179°; C8-C9-C10-F11 119°,0.00
2,C1-C2-C4-C5 0°; C8-C9-C10-F11 0°,0.12
3,C1-C2-C4-C5 179°; C8-C9-C10-F11 180°,1.90

### COC(=O)[C@@H]1CN(C(F)(F)F)CCO1

conformer,shape,ΔE (kcal/mol)
1,C1-O2-C3-O4 -1°; O2-C3-C5-C6 -55°; C6-N7-C8-F9 63°; C3 on C5 axial; C8 on N7 equatorial,0.00
2,C1-O2-C3-O4 1°; O2-C3-C5-C6 140°; C6-N7-C8-F9 64°; C3 on C5 axial; C8 on N7 equatorial,0.74
3,C1-O2-C3-O4 2°; O2-C3-C5-C6 167°; C6-N7-C8-F9 177°; C3 on C5 equatorial; C8 on N7 equatorial,0.92
4,C1-O2-C3-O4 1°; O2-C3-C5-C6 137°; C6-N7-C8-F9 56°; C3 on C5 equatorial; C8 on N7 equatorial,1.03
5,C1-O2-C3-O4 -1°; O2-C3-C5-C6 -69°; C6-N7-C8-F9 176°; C3 on C5 equatorial; C8 on N7 equatorial,1.16

### CC/C(CS)=N/O

conformer,shape,ΔE (kcal/mol)
1,C1-C2-C3-C4 175°; C2-C3-C4-S5 -94°; C3-C4-S5-H15 -64°; C3-N6-O7-H16 179°,0.00
2,C1-C2-C3-C4 72°; C2-C3-C4-S5 95°; C3-C4-S5-H15 63°; C3-N6-O7-H16 -179°,0.12
3,C1-C2-C3-C4 -63°; C2-C3-C4-S5 101°; C3-C4-S5-H15 63°; C3-N6-O7-H16 -178°,0.29
4,C1-C2-C3-C4 176°; C2-C3-C4-S5 -89°; C3-C4-S5-H15 72°; C3-N6-O7-H16 180°,1.65

### CC/C(CS)=N\O

conformer,shape,ΔE (kcal/mol)
1,C1-C2-C3-C4 97°; C2-C3-C4-S5 70°; C3-C4-S5-H15 62°; C3-N6-O7-H16 -179°,0.00
2,C1-C2-C3-C4 -106°; C2-C3-C4-S5 63°; C3-C4-S5-H15 62°; C3-N6-O7-H16 178°,0.23
3,C1-C2-C3-C4 -106°; C2-C3-C4-S5 64°; C3-C4-S5-H15 -73°; C3-N6-O7-H16 178°,1.23
4,C1-C2-C3-C4 95°; C2-C3-C4-S5 73°; C3-C4-S5-H15 -151°; C3-N6-O7-H16 -179°,1.71
5,C1-C2-C3-C4 106°; C2-C3-C4-S5 -63°; C3-C4-S5-H15 162°; C3-N6-O7-H16 -179°,1.79